## Bonds broken and formed, computed (isolated molecules, 298.15 K, bond dissociation enthalpies in kJ/mol, from a machine-learned potential, ±2 kJ/mol)

COCCC(=O)ON=CS + hydrogen, [H][H] → COCCC(=O)O + N=CS: ΔH -188.6 kJ/mol
  broken: O-N in COCCC(=O)ON=CS 216.9, H-H in hydrogen, [H][H] 435.4
  formed: O-H in COCCC(=O)O 458.9, N-H in N=CS 382.0